Computed tautomers (gas phase, 298.15 K, machine-learned potential, ±1.8 kJ/mol)

| tautomer A | tautomer B | ΔH (A to B) (kJ/mol) | ΔG (A to B) (kJ/mol) |
| --- | --- | --- | --- |
| N=C(F)C(O)OCBr | NC(F)C(=O)OCBr | -57 | -58 |
| NC(F)=C(O)OCBr | NC(F)C(=O)OCBr | -110 | -111 |
| NC(F)=C(O)OC=C(O)O | NC(F)C(=O)OCC(=O)O | -222 | -222 |
| NC(F)C(=O)OC=C(O)O | NC(F)C(=O)OCC(=O)O | -104 | -106 |
| N=C(F)C(O)OCC(=O)O | NC(F)C(=O)OCC(=O)O | -70 | -70 |
| N=C(F)C(O)OC=C(O)O | NC(F)C(=O)OCC(=O)O | -164 | -166 |
| N=C(F)C(O)OCC(F)(F)F | NC(F)C(=O)OCC(F)(F)F | -67 | -69 |
| NC(F)=C(O)OCC(F)(F)F | NC(F)C(=O)OCC(F)(F)F | -131 | -130 |
| NC(F)=C(O)OCC=O | NC(F)C(=O)OCC=O | -120 | -122 |
| NC(F)=C(O)OC=CO | NC(F)C(=O)OCC=O | -144 | -144 |
| N=C(F)C(O)OCC=O | NC(F)C(=O)OCC=O | -72 | -74 |
| N=C(F)C(O)OC=CO | NC(F)C(=O)OCC=O | -92 | -92 |